## Electron affinities of radicals (computed, gas phase, 298.15 K, from a machine-learned potential, ±2 kJ/mol)

radical,anion,electron affinity (kJ/mol)
COC(=O)[CH]CCC#N,COC(=O)[CH-]CCC#N,205
COC(=O)CC[CH]C#N,COC(=O)CC[CH-]C#N,155
C=CC[N]C(=O)CS,C=CC[N-]C(=O)CS,302
C=CCNC(=O)[CH]S,C=CCNC(=O)[CH-]S,173
C=CCNC(=O)C[S],C=CCNC(=O)C[S-],256
[NH]Cc1cnccc1F,[NH-]Cc1cnccc1F,124